Calculated positions (Å), relaxed molecules. Atoms in no particular order

17
C6H7NO3
H -2.01 0.47 -1.85
C -0.42 -0.37 0.27
H -2.24 -1.32 -0.10
H -1.52 0.21 2.06
C -1.30 -1.17 -0.62
O 0.85 -0.14 -0.17
C -0.61 0.23 1.48
H -0.85 -2.16 -0.76
H -2.16 -1.12 -2.60
C -1.53 -0.50 -1.97
O 3.32 1.67 1.42
C 0.62 0.88 1.81
C 1.44 0.61 0.77
H -0.58 -0.35 -2.49
O 3.33 0.61 -0.49
N 2.80 0.99 0.54
H 0.87 1.46 2.68

Bonds of each atom but hydrogen, with their lengths:
C2: C5 1.49, O6 1.36, C7 1.36
C5: C2 1.49, H3 1.08, H8 1.10, C10 1.52
O6: C2 1.36, C13 1.34
C7: C2 1.36, H4 1.08, C12 1.43
C10: H1 1.09, C5 1.52, H9 1.09, H14 1.09
O11: N16 1.23
C12: C7 1.43, C13 1.35, H17 1.08
C13: O6 1.34, C12 1.35, N16 1.43
O15: N16 1.22
N16: O11 1.23, C13 1.43, O15 1.22

Double bond: O11=N16
Aromatic bonds: C2:O6, C2:C7, O6:C13, C7:C12, C12:C13

SMILES: CCc1ccc([N+](=O)[O-])o1

Atoms in the order of the SMILES: C10, C5, C2, C7, C12, C13, N16, O11, O15, O6


17
C6H10S
H 2.66 2.33 -1.02
C 2.82 1.26 -0.91
C -2.20 -0.87 1.33
H -1.93 -0.24 2.18
C 1.81 0.40 -0.94
S -1.98 -2.62 1.76
H -0.06 0.30 -1.97
C -0.44 0.42 0.11
H 3.84 0.93 -0.78
C 0.37 0.79 -1.09
H -1.69 -0.99 -0.81
H -3.27 -0.77 1.16
C -1.43 -0.48 0.11
H -0.17 0.90 1.05
H -0.65 -2.56 1.91
H 2.00 -0.66 -0.82
H 0.31 1.87 -1.26

Bonds of each atom but hydrogen, with their lengths:
C2: H1 1.09, C5 1.33, H9 1.08
C3: H4 1.09, S6 1.82, H12 1.09, C13 1.49
C5: C2 1.33, C10 1.50, H16 1.08
S6: C3 1.82, H15 1.34
C8: C10 1.49, C13 1.34, H14 1.09
C10: C5 1.50, H7 1.10, C8 1.49, H17 1.09
C13: C3 1.49, C8 1.34, H11 1.08

Double bonds: C2=C5, C8=C13

SMILES: C=CC/C=C/CS

Atoms in the order of the SMILES: C2, C5, C10, C8, C13, C3, S6


15
C4H6ClF3O
O -1.20 1.90 -0.45
H -1.37 -0.53 0.31
H -0.34 -1.17 -0.97
H 0.78 2.43 -0.66
C 0.11 -1.88 0.95
F 1.35 -2.29 0.67
F 0.11 -1.51 2.24
C 0.11 1.57 -0.75
F -0.69 -2.95 0.85
H -1.47 2.64 -0.99
C 0.56 0.44 0.15
C -0.34 -0.78 0.04
Cl 0.27 1.10 -2.49
H 1.58 0.19 -0.10
H 0.54 0.83 1.17

Bonds of each atom but hydrogen, with their lengths:
O1: C8 1.38, H10 0.96
C5: F6 1.34, F7 1.34, F9 1.34, C12 1.50
F6: C5 1.34
F7: C5 1.34
C8: O1 1.38, H4 1.09, C11 1.51, Cl13 1.81
F9: C5 1.34
C11: C8 1.51, C12 1.52, H14 1.08, H15 1.09
C12: H2 1.09, H3 1.08, C5 1.50, C11 1.52
Cl13: C8 1.81

SMILES: O[C@H](Cl)CCC(F)(F)F

Atoms in the order of the SMILES: O1, C8, Cl13, C11, C12, C5, F9, F6, F7